Computed geometry and vibrations (gas phase, Å, at the energy minimum)

C/C(O)=C/C(=O)CC(C)C, C8H14O2:

Harmonic vibrations (cm^-1): 21, 66, 106, 132, 157, 184, 230, 245, 263, 283, 365, 385, 415, 434, 520, 552, 634, 745, 784, 847, 893, 929, 935, 962, 962, 982, 992, 1035, 1065, 1119, 1130, 1182, 1206, 1240, 1258, 1325, 1372, 1395, 1402, 1406, 1420, 1424, 1457, 1468, 1481, 1495, 1500, 1501, 1512, 1519, 1655, 1695, 3016, 3025, 3027, 3053, 3054, 3066, 3096, 3104, 3112, 3124, 3125, 3159, 3186, 3222
Zero-point energy: 5.682 eV
Entropy at 298.15 K (vibrations below 60 cm^-1 counted as 60): 439.7 J/(mol K)
Rotational constants (GHz): 3.458, 0.567, 0.534

24
C8H14O2
H -1.9419 -1.8447 0.6666
O -0.4620 -1.2111 1.0034
H -4.3359 -0.8451 -1.7171
H 1.8552 -0.3854 1.6725
O -2.7016 -1.9419 0.0338
H -3.6019 -2.2870 -2.4022
C 1.7734 0.5217 1.0713
H 1.7012 -0.4958 -0.8343
H 1.4784 1.8108 2.7852
C -3.4060 -1.2575 -2.1063
H 3.7688 0.3047 0.2385
C -1.1920 -0.5596 -1.1282
H -0.0193 1.1726 2.1096
H 3.6949 1.3086 1.6879
H 0.8836 1.0507 -0.8285
C 1.0642 0.1558 -0.2262
C 3.1712 1.0462 0.7691
H 3.1192 1.9430 0.1480
C -0.2404 -0.5832 -0.0423
H -3.0894 -0.6842 -2.9719
C -2.3704 -1.2364 -1.0379
C 0.9699 1.5504 1.8573
H 0.8520 2.4663 1.2737
H -0.9711 0.0011 -2.0222

C/C(O)=C\C(=O)CC(C)C, C8H14O2:

Harmonic vibrations (cm^-1): 33, 41, 92, 106, 122, 176, 229, 239, 259, 272, 354, 380, 404, 428, 485, 493, 534, 573, 743, 824, 836, 874, 901, 932, 947, 981, 1000, 1032, 1072, 1092, 1123, 1177, 1208, 1233, 1258, 1289, 1328, 1370, 1394, 1404, 1407, 1420, 1454, 1471, 1475, 1495, 1501, 1502, 1512, 1520, 1671, 1745, 3007, 3024, 3026, 3043, 3052, 3059, 3094, 3101, 3110, 3116, 3129, 3141, 3197, 3808
Zero-point energy: 5.661 eV
Entropy at 298.15 K (vibrations below 60 cm^-1 counted as 60): 451.0 J/(mol K)
Rotational constants (GHz): 3.278, 0.550, 0.505

24
C8H14O2
H -3.6069 2.0398 0.6736
C -1.5563 0.9940 0.0480
H 0.7708 -2.2517 -0.6325
H 0.9713 1.0924 1.1635
H -2.8075 2.1570 -2.6968
C 2.9234 -0.6450 1.5502
C -2.6611 1.1795 -2.2381
O -3.6921 1.9359 -0.2786
C 1.8877 -0.7286 0.4359
C 0.6676 0.1063 0.7943
H 2.3144 -0.3150 -0.4799
H 0.1144 -0.3594 1.6169
H -1.6657 1.1935 1.1091
H 3.2407 0.3837 1.7234
H 1.0718 -2.6250 1.0723
H -1.7664 0.7115 -2.6274
H -3.5373 0.5753 -2.4716
C -0.2936 0.3562 -0.3544
H 3.8066 -1.2351 1.3066
H 2.5137 -1.0316 2.4858
O 0.0021 0.0625 -1.5002
C -2.5716 1.3485 -0.7650
C 1.4999 -2.1782 0.1718
H 2.3739 -2.7667 -0.1068

C/C(O)=C/C(=O)CCCO, C7H12O3:

Harmonic vibrations (cm^-1): 34, 88, 100, 137, 167, 186, 215, 254, 322, 380, 401, 499, 520, 565, 587, 636, 749, 791, 816, 868, 930, 947, 964, 979, 1032, 1053, 1065, 1080, 1109, 1159, 1202, 1211, 1280, 1304, 1346, 1384, 1391, 1413, 1421, 1438, 1470, 1482, 1484, 1495, 1507, 1516, 1638, 1685, 3022, 3038, 3055, 3066, 3089, 3102, 3124, 3126, 3160, 3173, 3226, 3763
Zero-point energy: 5.098 eV
Entropy at 298.15 K (vibrations below 60 cm^-1 counted as 60): 425.4 J/(mol K)
Rotational constants (GHz): 2.806, 0.678, 0.616

22
C7H12O3
H -0.4670 1.2468 2.0417
O -0.6160 -2.0821 2.4887
H -2.1848 0.8368 0.3437
C -1.6088 -0.0178 0.6969
H -0.3727 1.6561 -1.0833
H -0.5546 -2.3420 1.5627
O 1.5190 -0.8487 -2.1497
H 1.0255 -1.4190 -1.5019
H 0.1740 -0.6104 3.6233
H -1.8297 0.4124 2.7798
O -0.1279 -1.5512 -0.3450
C -1.0061 0.2971 2.0750
C 1.0116 0.3655 -2.0261
H 1.1765 2.3453 -2.8088
H 0.8851 -0.7424 2.0191
H 1.5100 1.0401 -3.9668
C -0.0563 -0.7863 2.5739
H 2.6984 1.4313 -2.7329
C 0.0103 0.6502 -1.1427
C -0.5417 -0.3746 -0.3002
H -2.2748 -0.8742 0.7879
C 1.6301 1.3673 -2.9352